Electron affinities of radicals (computed, isolated molecules, 298.15 K, ±0.5 kcal/mol):

radical: anion | electron affinity (kcal/mol)
[O]P(=O)(O)OCC(=O)NCS: O=C(COP(=O)([O-])O)NCS | 115.7
O=C(COP(=O)(O)O)NC[S]: O=C(COP(=O)(O)O)NC[S-] | 77.7
[O]S(=O)(=O)OCC(=O)NCCc1ccccc1: O=C(COS(=O)(=O)[O-])NCCc1ccccc1 | 123.4
O=C(CO[N+](=O)[O-])[N]CBr: O=C(CO[N+](=O)[O-])[N-]CBr | 87.7
O=C(CO[N+](=O)[O-])[N]Cc1ccccc1: O=C(CO[N+](=O)[O-])[N-]Cc1ccccc1 | 79.7
O=C([CH]P(=O)(O)O)NCCl: O=C([CH-]P(=O)(O)O)NCCl | 76.2
[O]P(=O)(O)CC(=O)NCCl: O=C(CP(=O)([O-])O)NCCl | 113.2
O=C([CH]S)NCBr: O=C([CH-]S)NCBr | 52.0
O=C(C[S])NCBr: O=C(C[S-])NCBr | 67.3
O=C([CH]S)NCC1CC1: O=C([CH-]S)NCC1CC1 | 37.9
O=C(C[S])NCC1CC1: O=C(C[S-])NCC1CC1 | 60.5
O=C(CS)[N]CC1CC1: O=C(CS)[N-]CC1CC1 | 71.4
O=C([CH]S)NCCCO: O=C([CH-]S)NCCCO | 50.5
O=C(C[S])NCCCO: O=C(C[S-])NCCCO | 66.1
O=C(CS)[N]CCCO: O=C(CS)[N-]CCCO | 78.7
[O]CCCNC(=O)CS: O=C(CS)NCCC[O-] | 68.0
O=C([CH]S)NCCO: O=C([CH-]S)NCCO | 51.3
O=C(C[S])NCCO: O=C(C[S-])NCCO | 66.5
O=C(CS)[N]CCO: O=C(CS)[N-]CCO | 79.3
[O]CCNC(=O)CS: O=C(CS)NCC[O-] | 62.9
O=C([CH]S)NCCl: O=C([CH-]S)NCCl | 47.4
O=C(C[S])NCCl: O=C(C[S-])NCCl | 66.3
O=C([CH]S)NC[SiH3]: O=C([CH-]S)NC[SiH3] | 43.1
O=C(C[S])NC[SiH3]: O=C(C[S-])NC[SiH3] | 62.2
O=C(CS)[N]C[SiH3]: O=C(CS)[N-]C[SiH3] | 70.3
O=C([CH]S)NCc1ccccc1: O=C([CH-]S)NCc1ccccc1 | 40.5
O=C(C[S])NCc1ccccc1: O=C(C[S-])NCc1ccccc1 | 62.0
O=C(CS)[N]Cc1ccccc1: O=C(CS)[N-]Cc1ccccc1 | 74.1